# Tautomeric equilibria, computed (isolated molecules, 298.15 K, ±0.3 kcal/mol)

{"tautomer_a": "N=c1[nH]c(C(=O)O)co1", "tautomer_b": "Nc1nc(C(=O)O)co1", "delta_h_a_to_b_kcal_per_mol": -11.3, "delta_g_a_to_b_kcal_per_mol": -10.6}
{"tautomer_a": "N=c1[nH]c(C2CC2)co1", "tautomer_b": "Nc1nc(C2CC2)co1", "delta_h_a_to_b_kcal_per_mol": -10.5, "delta_g_a_to_b_kcal_per_mol": -10.0}
{"tautomer_a": "N=c1[nH]c(C=O)co1", "tautomer_b": "Nc1nc(C=O)co1", "delta_h_a_to_b_kcal_per_mol": -7.8, "delta_g_a_to_b_kcal_per_mol": -7.7}
{"tautomer_a": "N=c1[nH]c(CO)co1", "tautomer_b": "Nc1nc(CO)co1", "delta_h_a_to_b_kcal_per_mol": -9.9, "delta_g_a_to_b_kcal_per_mol": -9.9}
{"tautomer_a": "NC1=NC(=O)CO1", "tautomer_b": "Nc1nc(O)co1", "delta_h_a_to_b_kcal_per_mol": 14.3, "delta_g_a_to_b_kcal_per_mol": 14.7}
{"tautomer_a": "N=C1N=C(O)CO1", "tautomer_b": "Nc1nc(O)co1", "delta_h_a_to_b_kcal_per_mol": -0.5, "delta_g_a_to_b_kcal_per_mol": -0.9}
{"tautomer_a": "N=C1NC(=O)CO1", "tautomer_b": "Nc1nc(O)co1", "delta_h_a_to_b_kcal_per_mol": 13.3, "delta_g_a_to_b_kcal_per_mol": 13.2}
{"tautomer_a": "N=c1[nH]c(O)co1", "tautomer_b": "Nc1nc(O)co1", "delta_h_a_to_b_kcal_per_mol": -17.1, "delta_g_a_to_b_kcal_per_mol": -16.8}